**Geometry (computed, gas phase, Å, at the energy minimum)**

C=C[C@@H](S/C=C\S)C(C)=O, C7H10OS2

20
C=C[C@@H](S/C=C\S)C(C)=O
H 0.7713 -3.2409 -1.5896
H -0.3106 -1.3189 3.2979
H -1.5770 -0.4829 -0.9180
C 0.4024 -1.2914 -0.8896
H -2.0567 2.0937 -0.7722
H -0.9459 3.0482 -1.7940
H -0.9938 -2.6970 -1.6133
S 0.7964 -0.9922 3.9803
H 1.4033 1.1823 0.9814
O 0.9718 1.4356 -1.3857
C 0.8664 0.5164 1.6441
C -0.5715 -0.2016 -0.6015
H 1.4398 -1.0714 -0.6757
S -0.7768 0.1096 1.1971
C 1.4443 0.0894 2.7745
H -1.8269 1.6594 -2.4637
C -1.3260 2.0548 -1.5784
C -0.1903 1.1375 -1.2192
H 2.4385 0.4398 3.0170
C 0.0410 -2.4705 -1.3914

Rotational constants (GHz): 1.518, 0.554, 0.486

COC(=O)[C@@H]1CCC[C@H]1C(=O)OC, C9H14O4

27
COC(=O)[C@@H]1CCC[C@H]1C(=O)OC
H -0.0029 -0.0728 -2.8778
H 3.7715 2.2813 -0.8206
C -0.6475 -1.1554 1.3903
C 0.7168 1.3712 -0.4204
C 0.9275 -1.4346 3.0943
C -0.6996 0.0785 -2.0550
H 1.3493 -2.3347 2.6537
O 2.0234 1.2854 -0.7145
O -1.0648 -2.2628 1.6136
C -1.1348 -0.2125 0.3202
H -1.2023 1.0379 -2.1967
O 0.3673 -0.5988 2.0762
H -2.7275 -1.6598 -0.0398
H 0.7400 -0.7317 -0.6773
C -1.7317 -1.0321 -1.8958
H -3.0935 -0.0166 -0.5664
H 2.6908 2.8403 0.4877
H -1.3974 0.7259 0.8085
O 0.1875 2.3837 -0.0373
C 0.0051 0.0734 -0.6895
H -1.2311 -2.0022 -1.9176
H -2.4891 -1.0285 -2.6776
C -2.3092 -0.7701 -0.5034
C 2.7483 2.5089 -0.5456
H 2.3386 3.2822 -1.1900
H 0.1640 -1.7159 3.8147
H 1.7012 -0.8401 3.5663

Rotational constants (GHz): 0.955, 0.667, 0.444

COC(=O)[C@H]1CCC[C@H]1C(=O)OC, C9H14O4

27
COC(=O)[C@H]1CCC[C@H]1C(=O)OC
C -0.1335 0.9631 -0.7096
H -0.1031 -0.6679 -2.0956
C -1.4250 0.4620 -0.1179
O -1.8993 1.3184 0.8004
C 1.0471 -0.8573 0.5429
O -1.9611 -0.5814 -0.3933
H -3.8720 0.6675 0.7885
O 1.5678 -1.7634 -0.0561
H 0.9878 -2.9164 2.1648
H -2.8382 -0.0600 2.0297
C 1.7312 0.5062 -2.2157
H -0.3410 0.8883 -2.8745
C 2.2561 0.8808 -0.8134
H 2.4887 1.9447 -0.7658
H 3.1527 0.3277 -0.5435
H 1.1361 1.1974 1.0605
C 1.1052 0.5996 0.1515
H -0.4879 -2.8860 1.1783
H -0.5513 -2.3683 2.8870
C 0.2000 0.3772 -2.0804
H -3.3305 1.6504 2.1788
H -0.1784 2.0522 -0.7469
C 0.0506 -2.3967 1.9859
O 0.2966 -1.0273 1.6441
H 2.0049 1.2680 -2.9435
C -3.0646 0.8565 1.4908
H 2.1609 -0.4353 -2.5469

Rotational constants (GHz): 1.049, 0.747, 0.533

CC[C@@H]1CC[C@@H](C(F)F)C1=O, C8H12F2O

23
CC[C@@H]1CC[C@@H](C(F)F)C1=O
H 0.1825 -0.1875 -1.5023
C -0.4882 -2.8538 -1.3088
F 0.6200 3.2265 -0.5468
C 0.9708 -0.6511 0.4412
H 1.7866 -1.2246 0.0079
H -2.0118 -1.3245 -1.2670
H 0.3403 -3.2165 -0.7007
C -0.8934 0.7828 0.0075
C 0.0578 1.5126 0.9592
C 0.0757 2.9902 0.6789
H -0.0936 -2.6015 -2.2935
H -0.9151 3.4384 0.6960
H 0.6297 -1.1813 1.3351
H 1.9999 0.8282 1.7049
O -2.0102 1.1523 -0.2589
C 1.3891 0.7790 0.8078
H -1.5488 -1.9124 0.3146
H 1.9562 1.2210 -0.0119
H -1.1940 -3.6735 -1.4311
C -0.2089 -0.4689 -0.5154
F 0.8597 3.6303 1.5873
H -0.3467 1.3797 1.9667
C -1.1576 -1.6454 -0.6706

Rotational constants (GHz): 2.334, 0.614, 0.548

CC[C@@H]1CC[C@H](C(F)F)C1=O, C8H12F2O

23
CC[C@@H]1CC[C@H](C(F)F)C1=O
C -1.0046 -1.5185 0.8689
C -0.5137 0.1933 -1.0208
H -2.4115 -1.9395 -0.7297
H -0.3727 2.3536 -0.9675
H -0.9602 -1.5970 1.9554
O 1.0863 0.0920 2.1294
F 3.2613 1.8654 -1.0192
H -2.5642 -3.0076 0.6599
F 2.5705 -0.2034 -0.9340
H -0.2158 -2.1656 0.4779
C 0.6012 0.4295 1.0780
H 1.3620 2.3893 0.6337
H -3.1597 -1.3523 0.7533
C 0.2944 1.4993 -1.0812
H 3.2509 0.7829 0.6551
C 2.6350 0.9598 -0.2241
H -1.4599 0.2720 -1.5511
H 0.0589 -0.6193 -1.4714
C -2.3612 -1.9816 0.3582
H -1.4770 0.5785 0.8601
C 1.2454 1.4358 0.1184
C -0.6919 -0.0863 0.4728
H 0.8265 1.6197 -2.0220

Rotational constants (GHz): 2.071, 0.675, 0.621

Cc1cc(NC(=O)c2ccco2)cnn1, C10H9N3O2

24
Cc1cc(NC(=O)c2ccco2)cnn1
H -2.6186 1.7484 -2.7224
C 1.9894 -0.4155 1.5316
C -0.7660 1.8341 -1.6063
N 1.7248 -2.4381 2.5892
C -1.7119 2.2706 -2.4770
H 0.3885 -4.4617 2.9596
C 0.5666 -2.6004 1.9534
H -0.9058 -1.8335 0.5607
C -0.6977 0.6065 -0.8000
O -1.5778 -0.2302 -0.8447
N 0.4283 0.5169 -0.0226
C -1.2463 3.5269 -2.9683
C 0.7772 -0.5252 0.8307
C -0.1751 -3.8679 2.2469
H -0.3207 -4.4451 1.3345
H -1.7293 4.1723 -3.6792
H -1.1594 -3.6495 2.6594
H 0.6577 4.5556 -2.4106
H 1.0749 1.2865 -0.0850
C 0.0367 -1.6657 1.0538
H 2.6231 0.4549 1.4063
O 0.2584 2.7333 -1.5211
C -0.0561 3.7548 -2.3589
N 2.4391 -1.3278 2.3700

Rotational constants (GHz): 1.872, 0.280, 0.244